Effects of one substituent (computed, isolated molecules, 298.15 K, machine-learned potential, ±1.9 kJ/mol):

Addition of hydrogen cyanide to the carbonyl group with C#N:

| substituent | molecule | product | reaction enthalpy (kJ/mol) |
| --- | --- | --- | --- |
| mercapto | O=C(CO)CS | N#CC(O)(CO)CS | -57.6 |
| vinyl | C=CCC(=O)CO | C=CCC(O)(C#N)CO | -49.3 |
| chloro | O=C(CO)CCl | N#CC(O)(CO)CCl | -52.3 |
| hydroxymethyl | O=C(CO)CCO | N#CC(O)(CO)CCO | -49.1 |
| acetamido | CC(=O)NCC(=O)CO | CC(=O)NCC(O)(C#N)CO | -66.5 |

Bond dissociation enthalpy:

| substituent | molecule | product | bond dissociation enthalpy (kJ/mol) |
| --- | --- | --- | --- |
| bromo | C#Cc1ccc(Br)[nH]1 | C#Cc1c[c]c(Br)[nH]1 + [H] | 505.5 |
| cyano | C#Cc1ccc(C#N)[nH]1 | C#Cc1c[c]c(C#N)[nH]1 + [H] | 505.4 |
| aminomethyl | C#Cc1ccc(CN)[nH]1 | C#Cc1c[c]c(CN)[nH]1 + [H] | 499.8 |
| hydroxy | C#Cc1ccc(O)[nH]1 | C#Cc1c[c]c(O)[nH]1 + [H] | 503.9 |
| methoxy | C#Cc1ccc(OC)[nH]1 | C#Cc1c[c]c(OC)[nH]1 + [H] | 503.4 |

| substituent | molecule | product | bond dissociation enthalpy (kJ/mol) |
| --- | --- | --- | --- |
| formyl | O=Cc1cccnc1C1CC1 | O=Cc1cc[c]nc1C1CC1 + [H] | 446.7 |
| acetoxy | CC(=O)Oc1cccnc1C1CC1 | CC(=O)Oc1cc[c]nc1C1CC1 + [H] | 450.6 |
| methoxymethyl | COCc1cccnc1C1CC1 | COCc1cc[c]nc1C1CC1 + [H] | 447.4 |
| ethyl | CCc1cccnc1C1CC1 | CCc1cc[c]nc1C1CC1 + [H] | 447.6 |
| hydroxy | Oc1cccnc1C1CC1 | Oc1cc[c]nc1C1CC1 + [H] | 452.1 |